Computed positions (Å), relaxed molecules. Atoms in the order of the SMILES, hydrogens last

# C=C(/C=C\c1ccncc1)NC(C)=O

C1: at (0.748, -3.195, 0.633)
C2: at (0.811, -1.920, 0.215)
C3: at (1.972, -1.093, 0.571)
C4: at (2.081, 0.246, 0.650)
C5: at (1.018, 1.260, 0.538)
C6: at (1.229, 2.434, -0.186)
C7: at (0.213, 3.377, -0.267)
N8: at (-0.974, 3.243, 0.332)
C9: at (-1.161, 2.130, 1.048)
C10: at (-0.214, 1.124, 1.181)
N11: at (-0.155, -1.303, -0.594)
C12: at (-1.442, -1.718, -0.824)
C13: at (-2.266, -0.727, -1.612)
O14: at (-1.895, -2.766, -0.410)
H15: at (1.559, -3.569, 1.241)
H16: at (-0.087, -3.832, 0.406)
H17: at (2.866, -1.669, 0.774)
H18: at (3.070, 0.642, 0.845)
H19: at (2.170, 2.606, -0.692)
H20: at (0.357, 4.284, -0.838)
H21: at (-2.119, 2.040, 1.544)
H22: at (-0.427, 0.250, 1.780)
H23: at (0.089, -0.400, -0.959)
H24: at (-3.071, -1.258, -2.108)
H25: at (-2.697, -0.002, -0.921)
H26: at (-1.672, -0.185, -2.346)

Bonds of each atom but hydrogen, with their lengths:
C1: C2 1.343, H15 1.080, H16 1.074
C2: C1 1.343, C3 1.469, N11 1.403
C3: C2 1.469, C4 1.346, H17 1.083
C4: C3 1.346, C5 1.473, H18 1.083
C5: C4 1.473, C6 1.395, C10 1.396
C6: C5 1.395, C7 1.389, H19 1.082
C7: C6 1.389, N8 1.336, H20 1.081
N8: C7 1.336, C9 1.337
C9: N8 1.337, C10 1.388, H21 1.083
C10: C5 1.396, C9 1.388, H22 1.081
N11: C2 1.403, C12 1.372, H23 1.004
C12: N11 1.372, C13 1.511, O14 1.214
C13: C12 1.511, H24 1.084, H25 1.090, H26 1.089
O14: C12 1.214

Angles: C1–C2–C3 120°, C1–C2–N11 124°, C3–C2–N11 116°, C2–C3–C4 130°, C3–C4–C5 128°, C4–C5–C6 121°, C4–C5–C10 122°, C6–C5–C10 117°, C5–C6–C7 119°, C6–C7–N8 124°, C7–N8–C9 117°, N8–C9–C10 124°, C5–C10–C9 119°, C2–N11–C12 128°, N11–C12–C13 114°, N11–C12–O14 124°, C13–C12–O14 123°

# C=C[C@H](CO)N/C=C/C(N)=O

C1: at (-0.313, 2.330, 0.463)
C2: at (-0.564, 1.584, 1.537)
C3: at (-0.150, 0.143, 1.706)
C4: at (0.895, 0.038, 2.813)
O5: at (2.108, 0.662, 2.430)
N6: at (0.399, -0.465, 0.517)
C7: at (-0.380, -0.749, -0.562)
C8: at (0.046, -1.034, -1.806)
C9: at (-0.951, -1.376, -2.827)
N10: at (-0.434, -1.650, -4.069)
O11: at (-2.157, -1.390, -2.629)
H12: at (-0.624, 3.364, 0.418)
H13: at (0.180, 1.918, -0.406)
H14: at (-1.084, 2.020, 2.385)
H15: at (-1.024, -0.438, 2.018)
H16: at (0.501, 0.469, 3.737)
H17: at (1.137, -1.008, 2.989)
H18: at (1.920, 1.589, 2.261)
H19: at (1.379, -0.289, 0.365)
H20: at (-1.447, -0.771, -0.377)
H21: at (1.097, -1.019, -2.064)
H22: at (0.537, -1.881, -4.162)
H23: at (-1.072, -2.047, -4.735)

Bonds of each atom but hydrogen, with their lengths:
C1: C2 1.332, H12 1.081, H13 1.081
C2: C1 1.332, C3 1.509, H14 1.086
C3: C2 1.509, C4 1.526, N6 1.444, H15 1.095
C4: C3 1.526, O5 1.417, H16 1.093, H17 1.088
O5: C4 1.417, H18 0.961
N6: C3 1.444, C7 1.361, H19 1.007
C7: N6 1.361, C8 1.345, H20 1.083
C8: C7 1.345, C9 1.467, H21 1.082
C9: C8 1.467, N10 1.373, O11 1.222
N10: C9 1.373, H22 1.002, H23 1.004
O11: C9 1.222

Angles: C1–C2–C3 125°, C2–C3–C4 110°, C2–C3–N6 114°, C4–C3–N6 108°, C3–C4–O5 111°, C3–N6–C7 122°, N6–C7–C8 127°, C7–C8–C9 119°, C8–C9–N10 115°, C8–C9–O11 124°, N10–C9–O11 121°